Geometry (computed, gas phase, Å, at the energy minimum):

33
C10H19NO2S
C 0.2501 -0.8402 0.3697
H 2.2334 2.1840 -0.4445
H 1.7296 -0.4468 1.9653
H 0.3228 4.3025 -1.6524
H -1.4095 -3.8546 -0.0846
H 0.0068 3.9689 0.7750
H -2.7466 -2.3139 1.2173
C 1.2028 4.0661 -1.0750
C -0.5191 -3.2322 0.0027
H 1.2904 -2.2093 1.7980
H 1.7545 -2.0803 -0.6755
O 0.3355 0.8479 -2.0233
C -1.7063 -1.3792 -1.1261
H -2.5320 -2.0742 -1.2836
H 2.2200 -0.3372 -0.5011
S -0.0349 1.5869 -0.8610
H -0.7353 0.8588 1.1087
N -0.0621 0.5697 0.4157
C 1.2770 2.6840 -0.4926
C -1.8870 -1.6565 1.3475
H 0.0777 -3.3892 -0.8948
H -2.2748 -0.6427 1.4610
H 2.1295 4.4915 -1.4262
H -1.3776 -1.9386 2.2700
C 1.6229 -1.1569 -0.1357
O -1.2411 2.3577 -0.8177
H 1.8056 4.1498 1.0699
C 1.3391 -1.2342 1.3393
C 1.0122 3.8617 0.3982
C -0.9497 -1.7717 0.1428
H -2.1244 -0.3755 -1.0543
H -1.0534 -1.4076 -1.9968
H 0.0441 -3.5886 0.8644
SMILES: CC(C)(C)C1(NS(=O)(=O)C2CC2)CC1